## Bonds broken and formed, computed (isolated molecules, 298.15 K, bond dissociation enthalpies in kcal/mol, ±0.6 kcal/mol)

CC(=O)CNC(=O)c1cccc(C=O)c1 + ammonia (N) → formamide (NC=O) + CC(=O)CNC(=O)c1ccccc1; broken C-C in CC(=O)CNC(=O)c1cccc(C=O)c1 99.0, N-H in ammonia (N) 107.2; formed C-N in formamide (NC=O) 99.4, C-H in CC(=O)CNC(=O)c1ccccc1 112.8; ΔH 206.2 - 212.2 = -6.0 kcal/mol